Computed positions (Å), relaxed molecules. Atoms in no particular order

24
C8H11ClO2SSi
H 2.497 1.103 2.219
C 2.352 0.442 1.364
Cl -0.147 2.286 -4.265
C -1.075 -0.189 -0.616
H 0.670 -1.322 -1.129
H 1.496 0.752 0.769
H 3.251 0.424 0.752
H -2.447 -1.096 0.752
C -1.607 1.660 -2.084
O 1.775 -2.113 0.787
H -2.745 1.132 -0.350
C -1.887 0.890 -0.962
H -0.250 -2.260 3.318
C -1.372 -0.985 0.620
Si 0.135 -0.910 2.877
S 2.113 -1.242 1.975
O -0.880 -0.286 1.778
H -2.233 2.495 -2.358
H 0.254 0.057 3.979
C 0.318 0.263 -2.539
C -0.502 1.335 -2.862
H 1.167 0.028 -3.162
C 0.027 -0.498 -1.412
H -0.912 -1.971 0.550

Bonds of each atom but hydrogen, with their lengths:
C2: H1 1.090, H6 1.088, H7 1.088, S16 1.807
Cl3: C21 1.732
C4: C12 1.394, C14 1.500, C23 1.394
C9: C12 1.389, H18 1.079, C21 1.390
O10: S16 1.511
C12: C4 1.394, C9 1.389, H11 1.081
C14: C4 1.500, H8 1.089, O17 1.439, H24 1.090
Si15: H13 1.471, S16 2.199, O17 1.621, H19 1.471
S16: C2 1.807, O10 1.511, Si15 2.199
O17: C14 1.439, Si15 1.621
C20: C21 1.388, H22 1.079, C23 1.391
C21: Cl3 1.732, C9 1.390, C20 1.388
C23: C4 1.394, H5 1.083, C20 1.391

Double bond: O10=S16
Aromatic bonds: C4:C12, C4:C23, C9:C12, C9:C21, C20:C21, C20:C23

SMILES: C[S@](=O)[SiH2]OCc1ccc(Cl)cc1

Atoms in the order of the SMILES: C2, S16, O10, Si15, O17, C14, C4, C12, C9, C21, Cl3, C20, C23


15
C5H7BrO2
H -0.079 -1.441 -0.524
C 1.220 -0.614 0.956
C -1.721 -0.547 1.177
H -2.104 -1.423 0.648
Br 1.298 2.542 -2.956
C 0.192 -0.444 -0.158
C 0.448 1.552 -1.602
H -2.550 0.069 1.507
O 1.984 -1.542 1.028
H 1.707 -0.129 -1.727
H -0.394 2.051 -1.150
H 1.228 0.218 1.686
O -0.930 0.252 0.317
H -1.155 -0.884 2.050
C 0.855 0.338 -1.253

Bonds of each atom but hydrogen, with their lengths:
C2: C6 1.525, O9 1.204, H12 1.107
C3: H4 1.093, H8 1.084, O13 1.416, H14 1.094
Br5: C7 1.880
C6: H1 1.096, C2 1.525, O13 1.403, C15 1.500
C7: Br5 1.880, H11 1.078, C15 1.327
O9: C2 1.204
O13: C3 1.416, C6 1.403
C15: C6 1.500, C7 1.327, H10 1.081

Double bonds: C2=O9, C7=C15

SMILES: CO[C@H](C=O)/C=C/Br

Atoms in the order of the SMILES: C3, O13, C6, C2, O9, C15, C7, Br5